Distorted molecules, calculated positions (Å), relaxed positions (Å), forces (kJ/mol/Å, ±0.9) and work on the way back, half of force times distance (kJ/mol). Atoms in the order of the SMILES, hydrogens last

## N#CCCOC(=O)CCc1ccccc1

atom x y z x0 y0 z0 Fx Fy Fz work
N1 -1.756 3.134 0.360 -1.756 3.134 0.360 0.3 -5.1 -6.1 0.0
C2 -1.773 2.352 -0.492 -1.773 2.352 -0.492 0.0 5.5 6.3 0.0
C3 -1.790 1.381 -1.585 -1.790 1.381 -1.585 1.8 0.4 -0.8 0.0
C4 -0.558 1.486 -2.476 -0.558 1.486 -2.476 -2.3 2.4 -0.1 0.0
O5 0.618 1.036 -1.801 0.618 1.036 -1.801 1.2 0.0 1.0 0.0
C6 0.784 -0.307 -1.791 0.784 -0.307 -1.791 -2.9 -2.1 -3.8 0.0
O7 -0.003 -1.068 -2.293 -0.003 -1.068 -2.293 2.7 1.7 2.3 0.0
C8 2.057 -0.702 -1.096 2.057 -0.702 -1.096 0.7 -1.2 -0.1 0.0
C9 2.138 -0.168 0.339 2.138 -0.168 0.339 1.8 -1.9 3.4 0.0
C10 0.935 -0.556 1.159 0.935 -0.556 1.159 -11.0 10.1 5.1 0.0
C11 0.684 -1.893 1.472 0.684 -1.893 1.472 -393.3 432.2 180.0 0.0
C12 -0.451 -2.251 2.188 -0.451 -2.251 2.188 -7.6 8.8 3.4 0.0
C13 -1.356 -1.276 2.599 -1.356 -1.276 2.599 0.7 -0.4 0.1 0.0
C14 -1.113 0.058 2.294 -1.113 0.058 2.294 -0.9 -2.6 1.8 0.0
C15 0.028 0.413 1.581 0.028 0.413 1.581 2.3 1.1 -1.9 0.0
H16 -1.862 0.376 -1.173 -1.862 0.376 -1.173 -0.7 -0.8 0.6 0.0
H17 -2.681 1.560 -2.187 -2.681 1.560 -2.187 -0.3 0.1 -0.3 0.0
H18 -0.358 2.519 -2.746 -0.358 2.519 -2.746 0.0 -0.6 0.5 0.0
H19 -0.715 0.887 -3.369 -0.715 0.887 -3.369 0.2 -0.7 -0.7 0.0
H20 2.897 -0.321 -1.679 2.897 -0.321 -1.679 -0.7 -0.2 -0.1 0.0
H21 2.093 -1.789 -1.110 2.093 -1.789 -1.110 0.3 -0.1 -0.3 0.0
H22 2.227 0.917 0.318 2.227 0.917 0.318 0.0 0.0 0.1 0.0
H23 3.048 -0.562 0.795 3.048 -0.562 0.795 -0.6 1.4 -1.7 0.0
H24 1.295 -2.568 1.191 1.379 -2.660 1.153 408.4 -450.6 -187.5 41.4
H25 -0.632 -3.291 2.426 -0.632 -3.291 2.426 1.4 2.4 -1.2 0.0
H26 -2.240 -1.555 3.155 -2.240 -1.555 3.155 -0.4 0.5 0.0 0.0
H27 -1.805 0.827 2.607 -1.805 0.827 2.607 -0.3 0.3 -0.4 0.0
H28 0.210 1.454 1.347 0.210 1.454 1.347 -0.5 -0.1 0.4 0.0

Sum of the work: 41.4 kJ/mol. Energy above the relaxed shape: 36.3 kJ/mol

## CCc1cc(-c2ccc(C(F)(F)F)cc2)on1

atom x y z x0 y0 z0 Fx Fy Fz work
C1 4.536 -0.932 -1.735 4.448 -0.932 -1.683 -577.7 144.2 275.1 32.6
C2 3.771 0.484 -2.021 3.775 0.392 -2.035 -42.7 -423.3 -328.9 21.7
C3 2.295 0.340 -1.680 2.320 0.384 -1.706 346.9 58.3 -179.3 7.9
C4 1.716 0.224 -0.479 1.700 0.239 -0.434 -266.1 16.2 363.5 10.4
C5 0.324 0.365 -0.692 0.370 0.275 -0.708 577.1 -87.8 -195.1 18.8
C6 -0.774 0.197 0.082 -0.829 0.188 0.120 -469.9 -30.7 414.1 20.9
C7 -0.674 -0.097 1.515 -0.719 -0.085 1.484 -476.7 68.9 -255.3 15.1
C8 -1.885 -0.199 2.272 -1.854 -0.164 2.280 357.8 5.4 66.2 5.9
C9 -3.116 0.045 1.695 -3.107 0.027 1.709 -38.0 -154.4 429.5 4.2
C10 -4.356 -0.093 2.551 -4.353 -0.091 2.534 259.2 -38.7 2.7 0.3
F11 -4.009 0.050 3.859 -4.100 -0.047 3.844 -74.4 -92.1 -41.0 8.2
F12 -4.993 -1.239 2.287 -4.993 -1.244 2.295 7.9 -8.0 87.0 0.4
F13 -5.144 0.867 2.270 -5.219 0.892 2.260 -231.9 195.5 -35.0 11.3
C14 -3.267 0.289 0.431 -3.227 0.297 0.349 552.2 39.3 -442.0 29.3
C15 -2.090 0.365 -0.432 -2.093 0.378 -0.443 39.6 -43.6 216.9 -1.5
O16 0.206 0.457 -2.004 0.185 0.427 -2.032 -118.8 -1.3 -161.3 3.5
N17 1.445 0.406 -2.650 1.429 0.495 -2.659 -134.9 75.9 -58.0 4.7
H18 4.299 -1.092 -0.622 4.371 -1.140 -0.615 99.6 -2.4 -134.8 3.2
H19 3.983 -1.728 -2.217 3.978 -1.754 -2.219 18.7 -10.2 -43.1 0.1
H20 5.506 -0.898 -1.959 5.503 -0.909 -1.947 361.3 5.0 -70.7 -1.0
H21 4.297 1.205 -1.514 4.256 1.209 -1.495 71.5 188.7 114.1 0.0
H22 3.845 0.623 -3.171 3.877 0.601 -3.099 -17.4 21.0 193.1 6.4
H23 2.180 0.061 0.478 2.178 0.136 0.523 11.9 16.2 -1.3 0.6
H24 0.238 -0.235 1.915 0.254 -0.238 1.927 273.8 -45.0 151.7 3.2
H25 -1.727 -0.382 3.370 -1.766 -0.373 3.334 -61.7 10.6 -130.7 3.6
H26 -4.090 0.491 -0.070 -4.205 0.446 -0.087 -405.2 65.9 -158.6 23.2
H27 -2.122 0.542 -1.474 -2.181 0.591 -1.498 -62.3 26.7 -78.7 3.4

Sum of the work: 236.5 kJ/mol. Energy above the relaxed shape: 231.3 kJ/mol

## C=C/C(CC(N)=O)=N/C

atom x y z x0 y0 z0 Fx Fy Fz work
C1 1.085 2.311 0.497 1.126 2.323 0.429 188.9 -150.8 -315.5 13.7
C2 1.322 1.213 -0.273 1.384 1.262 -0.343 244.9 269.7 -281.4 24.0
C3 0.745 -0.105 -0.174 0.790 -0.069 -0.162 -78.2 572.7 495.2 11.5
C4 -0.075 -0.177 1.029 -0.127 -0.279 1.017 -473.8 -533.9 -295.3 41.3
C5 -1.607 0.250 0.836 -1.519 0.313 0.834 324.9 161.5 266.1 19.1
N6 -1.943 0.232 -0.426 -2.009 0.278 -0.435 -593.9 156.8 -182.7 24.0
O7 -2.229 0.717 1.795 -2.162 0.733 1.775 5.3 -103.5 -139.0 0.7
N8 1.052 -0.882 -1.016 1.072 -0.946 -1.054 100.0 -792.6 -587.5 37.5
C9 0.520 -2.406 -0.941 0.506 -2.283 -0.938 -155.7 379.3 208.5 24.7
H10 1.550 3.220 0.238 1.588 3.278 0.224 68.2 78.8 -44.3 3.9
H11 0.462 2.430 1.274 0.449 2.277 1.271 -219.0 -37.2 264.4 3.9
H12 2.061 1.318 -1.277 2.054 1.341 -1.189 -189.4 -12.3 286.7 13.1
H13 0.279 0.185 1.879 0.284 0.176 1.914 156.1 160.0 332.7 5.5
H14 -0.235 -1.307 1.083 -0.257 -1.341 1.219 22.8 115.3 96.9 4.4
H15 -1.349 0.059 -1.218 -1.395 0.127 -1.215 1.4 -2.4 24.0 -0.1
H16 -3.021 0.652 -0.575 -2.885 0.738 -0.599 393.0 -156.9 13.2 19.8
H17 0.984 -2.786 -0.060 0.926 -2.811 -0.081 52.3 -57.5 49.8 -1.3
H18 0.701 -3.018 -1.775 0.757 -2.842 -1.834 37.2 -7.1 -118.2 3.9
H19 -0.583 -2.332 -0.669 -0.581 -2.274 -0.832 115.1 -40.1 -73.5 4.9

Sum of the work: 254.8 kJ/mol. Energy above the relaxed shape: 266.1 kJ/mol

## C#CC[C@@H](CN)C(=O)OC

atom x y z x0 y0 z0 Fx Fy Fz work
C1 0.679 -1.808 -3.351 0.679 -1.808 -3.351 -542.1 207.9 1126.7 0.0
C2 -0.001 -1.567 -1.959 0.155 -1.623 -2.280 1848.4 -765.9 -3933.4 796.9
C3 -0.461 -1.374 -0.980 -0.461 -1.374 -0.980 -1209.5 499.7 2555.8 0.0
C4 0.394 -0.460 -0.098 0.394 -0.460 -0.098 19.2 75.5 123.0 0.0
C5 0.700 0.883 -0.756 0.700 0.883 -0.756 -2.6 -2.1 -13.1 0.0
N6 -0.541 1.618 -0.994 -0.541 1.618 -0.994 0.1 1.6 6.0 0.0
C7 -0.313 -0.253 1.224 -0.313 -0.253 1.224 -8.4 3.3 14.0 0.0
O8 -1.364 -0.750 1.538 -1.364 -0.750 1.538 4.8 0.7 -3.5 0.0
O9 0.399 0.544 2.037 0.399 0.544 2.037 1.0 -2.6 -3.5 0.0
C10 -0.217 0.793 3.304 -0.217 0.793 3.304 -0.7 1.9 2.2 0.0
H11 1.131 -1.986 -4.294 1.131 -1.986 -4.294 5.7 -7.6 -17.2 0.0
H12 -0.632 -2.320 -0.467 -0.632 -2.320 -0.467 -40.8 -20.1 89.0 0.0
H13 -1.445 -0.924 -1.115 -1.445 -0.924 -1.115 -68.1 27.6 66.5 0.0
H14 1.346 -0.952 0.115 1.346 -0.952 0.115 -5.9 -8.0 -9.9 0.0
H15 1.316 1.468 -0.078 1.316 1.468 -0.078 -0.2 -6.1 2.1 0.0
H16 1.280 0.694 -1.664 1.280 0.694 -1.664 -1.1 -1.3 0.7 0.0
H17 -0.341 2.594 -1.166 -0.341 2.594 -1.166 -1.4 -3.3 -0.1 0.0
H18 -1.008 1.272 -1.821 -1.008 1.272 -1.821 1.4 -0.1 -5.1 0.0
H19 -0.412 -0.142 3.822 -0.412 -0.142 3.822 0.3 -0.7 0.4 0.0
H20 -1.154 1.326 3.165 -1.154 1.326 3.165 0.3 -0.6 -0.4 0.0
H21 0.491 1.399 3.857 0.491 1.399 3.857 -0.3 0.5 -0.1 0.0

Sum of the work: 796.9 kJ/mol. Energy above the relaxed shape: 737.9 kJ/mol

## CC(=O)NCC[C@@H](Cl)c1ccco1

atom x y z x0 y0 z0 Fx Fy Fz work
C1 -0.704 0.501 3.618 -0.687 0.500 3.658 85.8 -37.9 95.5 2.7
C2 -0.594 0.551 2.140 -0.576 0.583 2.156 263.3 159.9 -117.8 4.0
O3 0.398 1.102 1.577 0.363 1.140 1.609 -188.4 -99.8 116.5 3.3
N4 -1.560 -0.018 1.431 -1.574 -0.017 1.458 -113.2 -51.8 56.1 1.5
C5 -1.620 -0.019 0.005 -1.626 -0.038 0.006 70.0 -76.9 -58.9 0.5
C6 -1.005 -1.333 -0.583 -1.018 -1.303 -0.594 -28.6 131.2 35.1 2.0
C7 0.506 -1.242 -0.534 0.505 -1.278 -0.534 -29.8 -196.6 152.0 3.6
Cl8 1.127 -2.924 -0.891 1.129 -2.934 -0.897 11.1 -16.4 1.7 0.1
C9 1.106 -0.337 -1.447 1.101 -0.293 -1.462 154.3 379.3 -72.5 8.5
C10 1.823 0.836 -1.244 1.869 0.805 -1.257 53.1 -85.8 -9.4 2.6
C11 2.105 1.394 -2.549 2.089 1.384 -2.549 -186.7 -183.8 32.7 2.4
C12 1.417 0.599 -3.439 1.433 0.591 -3.430 83.8 44.8 116.5 1.0
O13 0.850 -0.410 -2.756 0.815 -0.435 -2.788 -122.4 -159.2 -134.0 6.3
H14 0.120 -0.138 3.999 0.107 -0.146 4.026 -54.0 22.2 -23.3 -0.1
H15 -1.645 0.143 4.015 -1.645 0.115 3.999 -19.3 -15.5 -10.6 0.3
H16 -0.502 1.478 4.040 -0.526 1.493 4.071 -4.7 21.6 -13.3 0.0
H17 -2.303 -0.480 1.934 -2.304 -0.475 1.972 15.8 12.9 -7.2 -0.1
H18 -2.656 0.022 -0.286 -2.669 0.045 -0.294 -32.3 20.9 -14.7 0.5
H19 -1.075 0.872 -0.339 -1.098 0.845 -0.352 -20.5 -33.5 -9.6 0.8
H20 -1.375 -2.208 -0.036 -1.383 -2.177 -0.053 13.2 24.7 -12.2 0.4
H21 -1.300 -1.389 -1.615 -1.323 -1.405 -1.636 -18.5 -27.9 -44.8 0.9
H22 0.860 -1.042 0.489 0.851 -1.044 0.469 -13.3 11.4 -51.4 0.6
H23 2.190 1.153 -0.276 2.199 1.164 -0.298 -15.3 12.1 -23.6 0.3
H24 2.608 2.255 -2.812 2.653 2.268 -2.785 96.0 146.2 -19.4 2.8
H25 1.289 0.593 -4.509 1.313 0.615 -4.498 0.9 -2.1 16.4 0.1

Sum of the work: 44.8 kJ/mol. Energy above the relaxed shape: 45.0 kJ/mol